Torsional profiles of N#CCCc1ccccc1, calculated (gas phase, the rest relaxed at each angle, atoms numbered as in the SMILES, hydrogens last, from a machine-learned potential, ±0.1 kcal/mol)

{"c3_c4_c5_c6_angle_degrees": 0, "energy_kcal_per_mol": 1.4}
{"c3_c4_c5_c6_angle_degrees": 15, "energy_kcal_per_mol": 1.4}
{"c3_c4_c5_c6_angle_degrees": 30, "energy_kcal_per_mol": 1.3}
{"c3_c4_c5_c6_angle_degrees": 45, "energy_kcal_per_mol": 1.0}
{"c3_c4_c5_c6_angle_degrees": 60, "energy_kcal_per_mol": 0.4}
{"c3_c4_c5_c6_angle_degrees": 75, "energy_kcal_per_mol": 0.1}
{"c3_c4_c5_c6_angle_degrees": 90, "energy_kcal_per_mol": 0.0}
{"c3_c4_c5_c6_angle_degrees": 105, "energy_kcal_per_mol": 0.1}
{"c3_c4_c5_c6_angle_degrees": 120, "energy_kcal_per_mol": 0.4}
{"c3_c4_c5_c6_angle_degrees": 135, "energy_kcal_per_mol": 0.9}
{"c3_c4_c5_c6_angle_degrees": 150, "energy_kcal_per_mol": 1.3}
{"c3_c4_c5_c6_angle_degrees": 165, "energy_kcal_per_mol": 1.4}
{"c3_c4_c5_c6_angle_degrees": 180, "energy_kcal_per_mol": 1.4}
{"c3_c4_c5_c6_angle_degrees": 195, "energy_kcal_per_mol": 1.4}
{"c3_c4_c5_c6_angle_degrees": 210, "energy_kcal_per_mol": 1.3}
{"c3_c4_c5_c6_angle_degrees": 225, "energy_kcal_per_mol": 0.9}
{"c3_c4_c5_c6_angle_degrees": 240, "energy_kcal_per_mol": 0.4}
{"c3_c4_c5_c6_angle_degrees": 255, "energy_kcal_per_mol": 0.1}
{"c3_c4_c5_c6_angle_degrees": 270, "energy_kcal_per_mol": 0.0}
{"c3_c4_c5_c6_angle_degrees": 285, "energy_kcal_per_mol": 0.1}
{"c3_c4_c5_c6_angle_degrees": 300, "energy_kcal_per_mol": 0.4}
{"c3_c4_c5_c6_angle_degrees": 315, "energy_kcal_per_mol": 1.0}
{"c3_c4_c5_c6_angle_degrees": 330, "energy_kcal_per_mol": 1.3}
{"c3_c4_c5_c6_angle_degrees": 345, "energy_kcal_per_mol": 1.4}